Calculated geometry (gas phase, Å, at the energy minimum):

NCc1ccc(COc2cnc3c(n2)CC3)nc1, C13H14N4O

Rotational constants (GHz): 0.816, 0.210, 0.194

32
C13H14N4O
C -1.39 -2.48 -1.34
H -1.38 2.17 2.98
O 2.54 -0.65 0.54
H 1.29 -2.07 1.42
H -0.70 0.40 -2.94
H -1.81 -1.70 -4.89
C 0.55 -1.60 -0.52
H 1.24 0.24 -1.38
H -3.30 -2.34 -3.07
C 2.08 0.37 1.29
N -0.36 -2.57 -0.49
C -2.78 -1.38 -3.13
H 0.09 4.17 3.11
C -0.43 2.00 3.47
C 0.64 1.39 2.59
C 1.69 -1.80 0.44
H -3.22 -0.90 -5.07
C 0.47 -0.51 -1.38
C 0.51 3.27 3.55
C 2.94 1.50 1.36
N -2.40 -0.99 -4.48
C -0.61 -0.43 -2.25
C 1.46 2.50 2.66
C -1.58 -1.43 -2.23
H -0.59 1.49 4.42
H -3.48 -0.62 -2.76
H 0.88 3.49 4.55
N 2.64 2.60 2.05
H -2.11 -3.29 -1.30
N 0.91 0.28 1.90
H 2.34 -2.59 0.08
H 3.87 1.47 0.82

NCc1ccc(F)cc1NO, C7H9FN2O

Rotational constants (GHz): 1.587, 0.870, 0.585

20
C7H9FN2O
C -0.04 1.89 0.22
N -1.80 0.33 -0.43
F 1.72 3.33 0.77
C 0.00 -1.83 -0.60
C 2.26 1.09 0.35
C 1.31 2.09 0.44
H 2.52 -1.00 -0.07
H -1.31 -3.25 0.10
C 0.46 -0.45 -0.23
H -0.55 -2.42 1.28
H -0.49 -1.80 -1.58
H -0.74 2.70 0.32
H -3.13 1.63 -0.72
H 3.30 1.30 0.53
N -0.98 -2.33 0.37
H 0.88 -2.48 -0.70
O -2.68 1.32 0.07
C -0.46 0.61 -0.12
H -2.07 -0.56 -0.00
C 1.81 -0.18 0.01

NCc1ccc(N)c(CN)c1, C8H13N3

Rotational constants (GHz): 2.085, 0.677, 0.548

24
C8H13N3
H 0.68 -1.81 0.08
H -2.00 2.72 1.15
H 3.31 0.24 -2.10
H 3.31 -1.04 -1.12
H -2.20 1.29 2.00
H -2.62 -1.43 1.55
C 1.65 -0.93 -2.30
H 0.60 1.58 -2.52
H -0.28 -1.76 2.16
C -0.83 1.19 0.54
C -0.41 -0.13 0.81
H 1.44 -0.60 -3.32
C 0.32 1.10 -1.58
N -2.23 -0.86 2.28
H -0.78 2.79 -0.88
H 1.45 -2.00 -2.26
C 0.36 -0.80 -0.13
C -0.45 1.78 -0.66
C 0.75 -0.21 -1.34
H -2.46 -1.30 3.16
H -0.38 -0.18 2.94
N -1.56 1.89 1.50
C -0.77 -0.78 2.11
N 3.09 -0.75 -2.07

NCc1ccc(NC[C@@H]2CCCCSC2)cc1S, C14H22N2S2

Rotational constants (GHz): 0.943, 0.122, 0.114

40
C14H22N2S2
H -0.26 -1.73 3.15
C -1.55 0.60 2.28
H 5.27 2.57 -3.92
H 2.67 3.54 -4.16
N -1.11 0.61 -0.72
H -1.91 1.02 -1.17
C -2.94 -0.98 4.04
C 2.45 1.12 -2.92
H 0.21 -0.09 1.38
H -2.32 -2.99 4.37
H 3.16 -0.57 -1.83
C -2.02 -2.63 2.27
H 4.32 0.37 -3.56
C -0.71 -1.84 2.16
H -2.04 -0.65 4.55
S -3.26 0.23 2.74
S 1.36 3.29 -4.28
H -0.00 -2.43 1.57
H -1.00 -1.47 -0.42
C 0.07 0.74 -1.43
C 3.71 1.26 -3.73
C 0.19 1.79 -2.36
H -3.76 -0.90 4.75
H -1.80 -3.69 2.18
C 2.33 0.10 -1.98
H -2.47 -0.67 0.13
H -3.80 -2.86 3.44
C -1.39 -0.57 0.07
H 1.12 -0.92 -0.53
C 1.16 -0.10 -1.24
H 3.46 1.29 -4.79
C 1.35 1.98 -3.09
H -1.59 1.52 1.69
H 4.64 2.53 -2.42
C -0.81 -0.46 1.48
N 4.41 2.51 -3.41
H -0.64 2.48 -2.49
H -2.67 -2.39 1.43
C -2.81 -2.43 3.57
H -1.01 0.84 3.21

NCc1ccc(NC/N=N/c2ccccc2)nc1, C13H15N5

Rotational constants (GHz): 0.700, 0.194, 0.169

33
C13H15N5
N 2.25 0.54 0.74
C -3.83 -2.31 0.39
H 1.16 5.55 -2.29
N 2.26 0.72 -0.50
C -1.96 -1.97 2.05
C 2.17 2.33 -2.25
N -0.69 -1.76 2.42
C -2.40 -2.02 0.73
H -1.71 -1.82 -1.30
C -1.43 -1.81 -0.25
H 0.64 -1.40 -0.66
H 2.57 1.54 -2.89
C 1.38 4.57 -1.90
H 1.55 -1.19 2.89
H -3.57 -3.88 -0.90
H -4.46 -2.12 1.26
H 2.66 -1.45 0.17
H -2.67 -2.11 2.86
H 2.07 3.82 -3.79
H 3.47 -0.87 1.64
H -3.79 -4.34 0.64
H -4.17 -1.64 -0.39
C 2.54 -0.87 1.08
N 1.51 -1.42 1.91
C -0.11 -1.59 0.10
C 1.44 3.02 -0.05
C 1.15 4.28 -0.56
C 0.21 -1.58 1.46
H 1.27 2.78 0.99
H 0.75 5.04 0.09
N -4.11 -3.68 -0.06
C 1.89 3.59 -2.75
C 1.96 2.05 -0.91

NCc1ccc(NO)cc1N, C7H11N3O

Rotational constants (GHz): 2.458, 0.653, 0.539

22
C7H11N3O
H 0.68 0.93 -3.05
N 1.45 1.27 -2.49
C -1.85 0.23 0.72
C -1.19 -0.88 1.23
H -2.84 -1.84 1.81
H 1.79 2.28 -0.72
H -1.67 1.99 -0.49
C 0.83 -0.22 0.08
H -1.12 -3.12 3.12
N -1.89 -1.71 2.13
H 2.50 -1.35 -0.02
H -2.89 0.41 0.97
H 0.64 -1.99 1.29
C 0.18 0.92 -0.42
H 0.27 2.76 -1.48
C -1.16 1.12 -0.10
H 1.95 1.95 -3.05
O -1.34 -3.03 2.19
N 2.18 -0.42 -0.21
C 0.14 -1.11 0.91
H 2.42 -0.10 -1.14
C 0.92 1.91 -1.27